# Enthalpies of isomers of C8H13Cl, calculated (gas phase, 298.15 K, ±0.8 kJ/mol)

isomer	enthalpy above the lowest of these (kJ/mol)
ClCC/C=C/C1CCC1	0
ClCC/C=C\C1CCC1	5